Deprotonation enthalpies of CSc1cc(S)n[nH]1, calculated (isolated molecules, 298.15 K, ±0.5 kcal/mol)

ion formed: atom; deprotonation enthalpy (kcal/mol)
- CSc1cc([S-])n[nH]1: S; 340.5